**Calculated electron affinities of radicals (isolated molecules, 298.15 K, from a machine-learned potential, ±0.5 kcal/mol)**

| radical | anion | electron affinity (kcal/mol) |
| --- | --- | --- |
| CN([CH]C(=O)O)C=CCl | CN(C=CCl)[CH-]C(=O)O | 38.1 |
| [CH2]C(=O)NCC=CCC(=O)OC | [CH2-]C(=O)NCC=CCC(=O)OC | 38.9 |
| COC(=O)[CH]C=CCNC(C)=O | COC(=O)[CH-]C=CCNC(C)=O | 48.0 |
| Cc1ccc([CH]C(=O)N(C)COC(F)(F)F)cc1 | Cc1ccc([CH-]C(=O)N(C)COC(F)(F)F)cc1 | 51.4 |
| COC(=O)CC=CC[N]C(C)=O | COC(=O)CC=CC[N-]C(C)=O | 66.0 |
| COC(=O)c1csc([S])n1 | COC(=O)c1csc([S-])n1 | 69.5 |
| CNC(C)(CNO)c1nc(CBr)c2c([O])nccc2n1 | CNC(C)(CNO)c1nc(CBr)c2c([O-])nccc2n1 | 86.1 |
| [NH]S(=O)(=O)c1n[nH]cc1COc1cc2ncnnc2cc1Cl | [NH-]S(=O)(=O)c1n[nH]cc1COc1cc2ncnnc2cc1Cl | 88.5 |
| NS(=O)(=O)C1=N[N]C=C1COc1cc2ncnnc2cc1Cl | NS(=O)(=O)c1n[n-]cc1COc1cc2ncnnc2cc1Cl | 101.7 |